Computed positions (bohr) and forces (hartree/bohr, ±0.00018), one bond to hydrogen stretched or pressed. Atoms in the order of the SMILES, hydrogens last

molecule                   bond     relaxed length (bohr)  length (bohr)  force on H, away from its neighbour (hartree/bohr)  energy above the relaxed shape (hartree)
O=C(COC(F)(F)F)SCc1ccccc1  C15–H24  2.042                  2.656          -0.0927                                             0.0383
NC(=O)/C=C\C=C/Oc1ccccc1   C5–H18   2.046                  2.252          -0.0541                                             0.0062
C#CC[C@@H](Cl)COC(C)=O     C3–H13   2.058                  1.893          0.0720                                              0.0054

**O=C(COC(F)(F)F)SCc1ccccc1**

atom x y z Fx Fy Fz
O1 -0.346 -1.429 3.572 0.0002 0.0002 -0.0002
C2 0.570 0.590 3.034 -0.0002 -0.0003 0.0005
C3 -0.028 2.897 4.635 0.0002 0.0000 -0.0004
O4 1.412 5.059 3.915 -0.0004 -0.0003 -0.0002
C5 3.298 5.673 5.497 0.0008 0.0005 -0.0003
F6 4.598 7.533 4.473 -0.0003 -0.0004 0.0003
F7 4.856 3.737 5.941 0.0000 0.0000 -0.0001
F8 2.438 6.436 7.746 0.0000 0.0000 0.0002
S9 2.539 1.158 0.416 0.0000 -0.0002 -0.0002
C10 2.394 -1.973 -0.992 -0.0002 0.0000 0.0010
C11 0.083 -2.349 -2.591 -0.0004 0.0005 -0.0018
C12 -0.085 -1.208 -4.962 0.0007 0.0004 0.0002
C13 -2.221 -1.531 -6.449 0.0007 -0.0001 0.0007
C14 -4.217 -3.007 -5.580 -0.0068 -0.0039 0.0008
C15 -4.061 -4.152 -3.222 -0.0599 -0.0445 0.0260
C16 -1.921 -3.823 -1.731 -0.0045 -0.0048 0.0049
H17 0.255 2.413 6.612 0.0001 -0.0001 0.0002
H18 -2.006 3.364 4.340 -0.0003 0.0001 0.0000
H19 2.489 -3.339 0.543 -0.0001 0.0002 -0.0004
H20 4.111 -2.105 -2.117 0.0000 -0.0001 -0.0001
H21 1.463 -0.054 -5.638 0.0001 0.0001 -0.0002
H22 -2.330 -0.637 -8.284 -0.0003 -0.0005 0.0005
H23 -5.881 -3.262 -6.736 0.0003 0.0002 -0.0001
H24 -6.067 -5.648 -2.333 0.0700 0.0522 -0.0310
H25 -1.805 -4.692 0.114 0.0002 0.0005 -0.0004

**NC(=O)/C=C\C=C/Oc1ccccc1**

atom x y z Fx Fy Fz
N1 -10.069 -3.864 -0.308 -0.0005 0.0000 -0.0001
C2 -7.535 -3.616 -0.732 0.0006 -0.0007 -0.0007
O3 -6.334 -5.266 -1.804 -0.0002 0.0000 0.0001
C4 -6.450 -1.238 0.267 0.0006 0.0024 0.0013
C5 -4.024 -0.507 0.020 0.0119 0.0437 0.0201
C6 -2.020 -1.868 -1.238 0.0012 0.0021 0.0007
C7 0.333 -0.947 -1.426 0.0000 -0.0002 0.0000
O8 0.942 1.402 -0.563 0.0004 -0.0001 -0.0002
C9 3.426 1.845 0.054 0.0000 0.0000 -0.0001
C10 5.021 -0.035 0.956 0.0002 0.0002 -0.0002
C11 7.500 0.587 1.584 -0.0006 -0.0002 0.0000
C12 8.363 3.053 1.341 0.0005 0.0003 0.0001
C13 6.731 4.921 0.463 -0.0007 -0.0007 -0.0001
C14 4.261 4.324 -0.189 0.0004 0.0009 0.0001
H15 -10.948 -5.334 -1.124 0.0004 0.0002 0.0002
H16 -11.112 -2.400 0.285 0.0001 0.0000 0.0001
H17 -7.729 -0.001 1.276 -0.0002 -0.0001 0.0000
H18 -3.448 1.473 0.926 -0.0137 -0.0476 -0.0217
H19 -2.422 -3.681 -2.074 -0.0004 0.0000 0.0002
H20 1.846 -1.966 -2.352 -0.0002 0.0002 0.0001
H21 4.334 -1.942 1.202 0.0001 0.0001 0.0001
H22 8.745 -0.870 2.287 0.0002 -0.0001 0.0001
H23 10.287 3.521 1.841 -0.0003 -0.0001 -0.0001
H24 7.384 6.846 0.273 0.0001 0.0002 0.0000
H25 2.968 5.743 -0.887 0.0003 -0.0005 0.0002

**C#CC[C@@H](Cl)COC(C)=O**

atom x y z Fx Fy Fz
C1 2.519 -4.513 -3.681 0.0004 -0.0005 0.0000
C2 1.329 -2.575 -3.793 0.0002 -0.0006 0.0010
C3 -0.043 -0.180 -3.889 0.0066 -0.0198 0.0649
C4 1.359 1.874 -2.424 0.0004 -0.0002 0.0013
Cl5 -0.282 4.804 -2.834 -0.0001 -0.0002 -0.0002
C6 1.658 1.299 0.352 0.0003 -0.0001 0.0002
O7 -0.795 0.822 1.370 -0.0003 0.0000 0.0001
C8 -0.847 0.410 3.884 0.0007 0.0001 0.0000
C9 -3.487 -0.102 4.767 -0.0003 -0.0002 0.0007
O10 1.015 0.444 5.187 -0.0004 0.0000 -0.0002
H11 3.552 -6.232 -3.600 -0.0003 0.0002 0.0000
H12 -1.924 -0.406 -3.086 0.0002 -0.0004 0.0012
H13 -0.242 0.374 -5.688 -0.0074 0.0213 -0.0684
H14 3.232 2.157 -3.226 -0.0002 0.0000 0.0000
H15 2.533 2.874 1.340 0.0000 0.0000 0.0001
H16 2.836 -0.376 0.586 0.0000 0.0002 0.0000
H17 -4.106 -1.918 4.021 0.0000 0.0003 0.0001
H18 -3.522 -0.148 6.816 0.0001 -0.0001 -0.0005
H19 -4.764 1.341 4.055 0.0000 0.0000 -0.0001